Computed electron affinities of radicals (gas phase, 298.15 K, from a machine-learned potential, ±1.7 kJ/mol)

radical	anion	electron affinity (kJ/mol)
[CH2]S(=O)CO	[CH2-]S(=O)CO	211.0
CS(=O)[CH]O	CS(=O)[CH-]O	121.9